Effects of one substituent (computed, isolated molecules, 298.15 K, ±2 kJ/mol)

Hydrolysis of the C(=O)-N bond with O:

{"substituent": "methylthio", "molecule": "CSCNC(=O)OCC(C)=O", "product": "CC(=O)COC(=O)O + CSCN", "reaction_enthalpy_kj_per_mol": 42}
{"substituent": "chloro", "molecule": "CC(=O)COC(=O)NCCl", "product": "CC(=O)COC(=O)O + NCCl", "reaction_enthalpy_kj_per_mol": 22}
{"substituent": "cyclopropyl", "molecule": "CC(=O)COC(=O)NCC1CC1", "product": "CC(=O)COC(=O)O + NCC1CC1", "reaction_enthalpy_kj_per_mol": 42}
{"substituent": "isopropyl", "molecule": "CC(=O)COC(=O)NCC(C)C", "product": "CC(=O)COC(=O)O + CC(C)CN", "reaction_enthalpy_kj_per_mol": 45}
{"substituent": "bromo", "molecule": "CC(=O)COC(=O)NCBr", "product": "CC(=O)COC(=O)O + NCBr", "reaction_enthalpy_kj_per_mol": 20}
{"substituent": "nitro", "molecule": "CC(=O)COC(=O)NC[N+](=O)[O-]", "product": "CC(=O)COC(=O)O + NC[N+](=O)[O-]", "reaction_enthalpy_kj_per_mol": 31}
{"substituent": "hydroxy", "molecule": "CC(=O)COC(=O)NCO", "product": "CC(=O)COC(=O)O + NCO", "reaction_enthalpy_kj_per_mol": 40}
{"substituent": "vinyl", "molecule": "C=CCNC(=O)OCC(C)=O", "product": "C=CCN + CC(=O)COC(=O)O", "reaction_enthalpy_kj_per_mol": 42}
{"substituent": "benzyl", "molecule": "CC(=O)COC(=O)NCCc1ccccc1", "product": "CC(=O)COC(=O)O + NCCc1ccccc1", "reaction_enthalpy_kj_per_mol": 49}
{"substituent": "acetoxy", "molecule": "CC(=O)COC(=O)NCOC(C)=O", "product": "CC(=O)COC(=O)O + CC(=O)OCN", "reaction_enthalpy_kj_per_mol": 34}
{"substituent": "ethynyl", "molecule": "C#CCNC(=O)OCC(C)=O", "product": "C#CCN + CC(=O)COC(=O)O", "reaction_enthalpy_kj_per_mol": 31}
{"substituent": "hydroxymethyl", "molecule": "CC(=O)COC(=O)NCCO", "product": "CC(=O)COC(=O)O + NCCO", "reaction_enthalpy_kj_per_mol": 37}

Proton affinity:

{"substituent": "aminomethyl", "molecule": "CCNc1cccc(CN)c1", "product": "CC[NH2+]c1cccc(CN)c1", "proton_affinity_kj_per_mol": 942}
{"substituent": "vinyl", "molecule": "C=Cc1cccc(NCC)c1", "product": "C=Cc1cccc([NH2+]CC)c1", "proton_affinity_kj_per_mol": 927}
{"substituent": "tert-butyl", "molecule": "CCNc1cccc(C(C)(C)C)c1", "product": "CC[NH2+]c1cccc(C(C)(C)C)c1", "proton_affinity_kj_per_mol": 937}
{"substituent": "phenyl", "molecule": "CCNc1cccc(-c2ccccc2)c1", "product": "CC[NH2+]c1cccc(-c2ccccc2)c1", "proton_affinity_kj_per_mol": 931}
{"substituent": "carboxy", "molecule": "CCNc1cccc(C(=O)O)c1", "product": "CC[NH2+]c1cccc(C(=O)O)c1", "proton_affinity_kj_per_mol": 911}
{"substituent": "methylthio", "molecule": "CCNc1cccc(SC)c1", "product": "CC[NH2+]c1cccc(SC)c1", "proton_affinity_kj_per_mol": 929}
{"substituent": "bromo", "molecule": "CCNc1cccc(Br)c1", "product": "CC[NH2+]c1cccc(Br)c1", "proton_affinity_kj_per_mol": 907}
{"substituent": "nitro", "molecule": "CCNc1cccc([N+](=O)[O-])c1", "product": "CC[NH2+]c1cccc([N+](=O)[O-])c1", "proton_affinity_kj_per_mol": 881}
{"substituent": "hydroxy", "molecule": "CCNc1cccc(O)c1", "product": "CC[NH2+]c1cccc(O)c1", "proton_affinity_kj_per_mol": 926}
{"substituent": "chloro", "molecule": "CCNc1cccc(Cl)c1", "product": "CC[NH2+]c1cccc(Cl)c1", "proton_affinity_kj_per_mol": 906}
{"substituent": "trifluoromethyl", "molecule": "CCNc1cccc(C(F)(F)F)c1", "product": "CC[NH2+]c1cccc(C(F)(F)F)c1", "proton_affinity_kj_per_mol": 895}
{"substituent": "ethynyl", "molecule": "C#Cc1cccc(NCC)c1", "product": "C#Cc1cccc([NH2+]CC)c1", "proton_affinity_kj_per_mol": 917}

{"substituent": "2-oxopropyl", "molecule": "CC(=O)CCSCB(O)O", "product": "CC(=O)CC[SH+]CB(O)O", "proton_affinity_kj_per_mol": 875}
{"substituent": "4-nitrophenyl", "molecule": "O=[N+]([O-])c1ccc(CSCB(O)O)cc1", "product": "O=[N+]([O-])c1ccc(C[SH+]CB(O)O)cc1", "proton_affinity_kj_per_mol": 838}
{"substituent": "phenoxy", "molecule": "OB(O)CSCOc1ccccc1", "product": "OB(O)C[SH+]COc1ccccc1", "proton_affinity_kj_per_mol": 857}
{"substituent": "hydroxy", "molecule": "OCSCB(O)O", "product": "OC[SH+]CB(O)O", "proton_affinity_kj_per_mol": 838}
{"substituent": "methylsulfinyl", "molecule": "CS(=O)CSCB(O)O", "product": "CS(=O)C[SH+]CB(O)O", "proton_affinity_kj_per_mol": 827}
{"substituent": "H", "molecule": "CSCB(O)O", "product": "C[SH+]CB(O)O", "proton_affinity_kj_per_mol": 852}